# Calculated conformers (gas phase, atoms numbered as in the SMILES, hydrogens last, ±0.1 kcal/mol)

## CC(C)(C)CCc1ccc(C#N)cc1

conformer	shape	ΔE (kcal/mol)
1	C1-C2-C5-C6 61°; C2-C5-C6-C7 179°; C5-C6-C7-C8 -90°	0.00
2	C1-C2-C5-C6 -63°; C2-C5-C6-C7 178°; C5-C6-C7-C8 81°	0.05
3	C1-C2-C5-C6 -168°; C2-C5-C6-C7 -67°; C5-C6-C7-C8 -61°	1.31
4	C1-C2-C5-C6 -53°; C2-C5-C6-C7 -70°; C5-C6-C7-C8 -58°	1.36

## CCOC(=O)c1ccc(Cl)c(CO)c1CC

conformer	shape	ΔE (kcal/mol)
1	C1-C2-O3-C4 -179°; C2-O3-C4-O5 -1°; O3-C4-C6-C7 -28°; C9-C11-C12-O13 79°; C11-C12-O13-H26 -66°	0.00
2	C1-C2-O3-C4 82°; C2-O3-C4-O5 -1°; O3-C4-C6-C7 -28°; C9-C11-C12-O13 79°; C11-C12-O13-H26 -65°	0.14
3	C1-C2-O3-C4 179°; C2-O3-C4-O5 -1°; O3-C4-C6-C7 -31°; C9-C11-C12-O13 -75°; C11-C12-O13-H26 67°	0.25
4	C1-C2-O3-C4 177°; C2-O3-C4-O5 -2°; O3-C4-C6-C7 137°; C9-C11-C12-O13 -76°; C11-C12-O13-H26 67°	0.90
5	C1-C2-O3-C4 82°; C2-O3-C4-O5 0°; O3-C4-C6-C7 -29°; C9-C11-C12-O13 -89°; C11-C12-O13-H26 63°	1.05

## O=C(Cc1nc(C(F)F)no1)[C@H]1CCC[C@H]2CCN[C@H]21

conformer	shape	ΔE (kcal/mol)
1	O1-C2-C3-C4 135°; C2-C3-C4-N5 -24°; N5-C6-C7-F8 -56°; O1-C2-C12-C13 5°; C2 on C12 equatorial; C17 on C16 equatorial; N19 on C20 axial	0.00
2	O1-C2-C3-C4 -11°; C2-C3-C4-N5 -94°; N5-C6-C7-F8 -59°; O1-C2-C12-C13 -138°; C2 on C12 equatorial; C17 on C16 equatorial; N19 on C20 axial	0.22
3	O1-C2-C3-C4 -55°; C2-C3-C4-N5 -70°; N5-C6-C7-F8 -63°; O1-C2-C12-C13 -10°; C2 on C12 equatorial; C17 on C16 equatorial; N19 on C20 axial	0.24
4	O1-C2-C3-C4 6°; C2-C3-C4-N5 -104°; N5-C6-C7-F8 57°; O1-C2-C12-C13 154°; C2 on C12 equatorial; C17 on C16 equatorial; N19 on C20 axial	0.51
5	O1-C2-C3-C4 -95°; C2-C3-C4-N5 -68°; N5-C6-C7-F8 58°; O1-C2-C12-C13 -117°; C2 on C12 equatorial; C17 on C16 equatorial; N19 on C20 axial	1.04

## O=C(Cc1nc(C(F)F)no1)[C@H]1CCC[C@@H]2CCN[C@H]21

conformer	shape	ΔE (kcal/mol)
1	O1-C2-C3-C4 140°; C2-C3-C4-N5 -25°; N5-C6-C7-F8 -57°; O1-C2-C12-C13 7°; C2 on C12 axial; C17 on C16 equatorial; N19 on C20 equatorial	0.00
2	O1-C2-C3-C4 -86°; C2-C3-C4-N5 21°; N5-C6-C7-F8 -61°; O1-C2-C12-C13 -2°; C2 on C12 axial; C17 on C16 equatorial; N19 on C20 equatorial	0.06
3	O1-C2-C3-C4 145°; C2-C3-C4-N5 -78°; N5-C6-C7-F8 -59°; O1-C2-C12-C13 -25°; C2 on C12 axial; C17 on C16 equatorial; N19 on C20 equatorial	0.60
4	O1-C2-C3-C4 -86°; C2-C3-C4-N5 24°; N5-C6-C7-F8 -68°; O1-C2-C12-C13 -2°; C2 on C12 axial; C17 on C16 equatorial; N19 on C20 equatorial	0.91
5	O1-C2-C3-C4 -83°; C2-C3-C4-N5 -158°; N5-C6-C7-F8 -57°; O1-C2-C12-C13 -10°; C2 on C12 axial; C17 on C16 equatorial; N19 on C20 equatorial	0.93

## O=C(Cc1nc(C(F)F)no1)[C@H]1CCC[C@@H]2CCN[C@@H]21

conformer	shape	ΔE (kcal/mol)
1	O1-C2-C3-C4 -121°; C2-C3-C4-N5 -89°; N5-C6-C7-F8 -58°; O1-C2-C12-C13 -52°	0.00
2	O1-C2-C3-C4 -12°; C2-C3-C4-N5 -87°; N5-C6-C7-F8 -60°; O1-C2-C12-C13 -40°	0.22
3	O1-C2-C3-C4 12°; C2-C3-C4-N5 -99°; N5-C6-C7-F8 174°; O1-C2-C12-C13 -98°; C2 on C12 axial; C17 on C16 equatorial; N19 on C20 axial	1.06
4	O1-C2-C3-C4 19°; C2-C3-C4-N5 88°; N5-C6-C7-F8 -59°; O1-C2-C12-C13 -98°	1.09
5	O1-C2-C3-C4 -20°; C2-C3-C4-N5 -85°; N5-C6-C7-F8 175°; O1-C2-C12-C13 -124°; C2 on C12 axial; C17 on C16 equatorial; N19 on C20 axial	1.09

## C=CO[C@H](O)/C=C\B(O)O

conformer	shape	ΔE (kcal/mol)
1	C1-C2-O3-C4 -180°; C2-O3-C4-O5 -65°; O3-C4-O5-H15 -68°; O3-C4-C6-C7 -178°; C6-C7-B8-O9 158°; hydrogen bond O10-H···O5 1.85 Å	0.00
2	C1-C2-O3-C4 -173°; C2-O3-C4-O5 -64°; O3-C4-O5-H15 -79°; O3-C4-C6-C7 50°; C6-C7-B8-O9 163°	1.65
3	C1-C2-O3-C4 9°; C2-O3-C4-O5 -74°; O3-C4-O5-H15 -66°; O3-C4-C6-C7 -133°; C6-C7-B8-O9 179°	5.83
4	C1-C2-O3-C4 177°; C2-O3-C4-O5 -69°; O3-C4-O5-H15 -64°; O3-C4-C6-C7 -130°; C6-C7-B8-O9 -176°	6.14
5	C1-C2-O3-C4 -4°; C2-O3-C4-O5 -74°; O3-C4-O5-H15 64°; O3-C4-C6-C7 -118°; C6-C7-B8-O9 -179°	6.35